Bond dissociation enthalpies (calculated, gas phase, 298.15 K, ±1.8 kJ/mol)

**Clc1ccc(Br)s1**

bond	radicals formed	bond dissociation enthalpy (kJ/mol)
C-Br	Clc1cc[c]s1 + bromine atom, [Br]	348.5
C-Cl	chlorine atom, [Cl] + Brc1cc[c]s1	407.5
C-H	Clc1c[c]c(Br)s1 + hydrogen atom, [H]	488.6
C-H	Clc1[c]cc(Br)s1 + hydrogen atom, [H]	489.4

**CC(C)C=NN**

bond	radicals formed	bond dissociation enthalpy (kJ/mol)
N-N	CC(C)C=[N] + amino radical, [NH2]	255.9
C-C	methyl radical, [CH3] + C[CH]C=NN	302.1
C-H	C[C](C)C=NN + hydrogen atom, [H]	335.4
N-H	CC(C)C=N[NH] + hydrogen atom, [H]	375.1
C-C	isopropyl radical, C[CH]C + [CH]=NN	382.2
C-H	CC(C)[C]=NN + hydrogen atom, [H]	420.6
C-H	[CH2]C(C)C=NN + hydrogen atom, [H]	426.0

**OB(O)C1C=N1**

bond	radicals formed	bond dissociation enthalpy (kJ/mol)
C-H	OB(O)[C]1C=N1 + hydrogen atom, [H]	395.0
C-H	OB(O)C1[C]=N1 + hydrogen atom, [H]	411.7
C-B	O[B]O + [CH]1C=N1	455.2
O-H	[O]B(O)C1C=N1 + hydrogen atom, [H]	486.5
B-O	hydroxyl radical, [OH] + O[B]C1C=N1	628.2

**O=[N+]([O-])c1nc[nH]n1**

bond	radicals formed	bond dissociation enthalpy (kJ/mol)
C-N	O=[N+][O-] + [c]1nc[nH]n1	295.7
N-H	O=[N+]([O-])C1=N[N]C=N1 + hydrogen atom, [H]	470.4
C-H	O=[N+]([O-])c1n[c][nH]n1 + hydrogen atom, [H]	500.0

**C#Cc1cnccc1S**

bond	radicals formed	bond dissociation enthalpy (kJ/mol)
S-H	C#Cc1cnccc1[S] + hydrogen atom, [H]	360.8
C-S	C#Cc1[c]ccnc1 + sulfanyl radical, [SH]	378.7
C-H	C#Cc1[c]nccc1S + hydrogen atom, [H]	451.8
C-H	C#Cc1cn[c]cc1S + hydrogen atom, [H]	451.9
C-H	C#Cc1cnc[c]c1S + hydrogen atom, [H]	476.7
C-H	[C]#Cc1cnccc1S + hydrogen atom, [H]	543.3
C-C	[C]#C + Sc1[c]cncc1	591.7